Calculated bond dissociation enthalpy by substituent (isolated molecules, 298.15 K, ±2 kJ/mol)

substituent	molecule	product	bond dissociation enthalpy (kJ/mol)
bromo	CC(C)(C)CC(=O)c1cccc(Br)c1	CC(C)(C)C[C]=O + Brc1c[c]ccc1	403.0
chloro	CC(C)(C)CC(=O)c1cccc(Cl)c1	CC(C)(C)C[C]=O + Clc1c[c]ccc1	403.0
fluoro	CC(C)(C)CC(=O)c1cccc(F)c1	CC(C)(C)C[C]=O + Fc1c[c]ccc1	403.6
H	CC(C)(C)CC(=O)c1ccccc1	CC(C)(C)C[C]=O + [c]1ccccc1	403.6
mercapto	CC(C)(C)CC(=O)c1cccc(S)c1	CC(C)(C)C[C]=O + Sc1c[c]ccc1	404.0
vinyl	C=Cc1cccc(C(=O)CC(C)(C)C)c1	C=Cc1c[c]ccc1 + CC(C)(C)C[C]=O	404.0
cyano	CC(C)(C)CC(=O)c1cccc(C#N)c1	CC(C)(C)C[C]=O + N#Cc1c[c]ccc1	404.1
ethyl	CCc1cccc(C(=O)CC(C)(C)C)c1	CCc1c[c]ccc1 + CC(C)(C)C[C]=O	404.3
formyl	CC(C)(C)CC(=O)c1cccc(C=O)c1	CC(C)(C)C[C]=O + O=Cc1c[c]ccc1	404.4
isopropyl	CC(C)c1cccc(C(=O)CC(C)(C)C)c1	CC(C)c1c[c]ccc1 + CC(C)(C)C[C]=O	404.5
trifluoromethyl	CC(C)(C)CC(=O)c1cccc(C(F)(F)F)c1	CC(C)(C)C[C]=O + FC(F)(F)c1c[c]ccc1	404.7
aminomethyl	CC(C)(C)CC(=O)c1cccc(CN)c1	CC(C)(C)C[C]=O + NCc1c[c]ccc1	404.7
methylsulfonyl	CC(C)(C)CC(=O)c1cccc(S(C)(=O)=O)c1	CC(C)(C)C[C]=O + CS(=O)(=O)c1c[c]ccc1	404.8
tert-butyl	CC(C)(C)CC(=O)c1cccc(C(C)(C)C)c1	CC(C)(C)C[C]=O + CC(C)(C)c1c[c]ccc1	404.8
acetyl	CC(=O)c1cccc(C(=O)CC(C)(C)C)c1	CC(=O)c1c[c]ccc1 + CC(C)(C)C[C]=O	405.0
acetoxy	CC(=O)Oc1cccc(C(=O)CC(C)(C)C)c1	CC(=O)Oc1c[c]ccc1 + CC(C)(C)C[C]=O	405.2
cyclopropyl	CC(C)(C)CC(=O)c1cccc(C2CC2)c1	CC(C)(C)C[C]=O + [c]1cccc(C2CC2)c1	405.2
dimethylamino	CN(C)c1cccc(C(=O)CC(C)(C)C)c1	CN(C)c1c[c]ccc1 + CC(C)(C)C[C]=O	405.4
acetamido	CC(=O)Nc1cccc(C(=O)CC(C)(C)C)c1	CC(=O)Nc1c[c]ccc1 + CC(C)(C)C[C]=O	405.7
methoxy	COc1cccc(C(=O)CC(C)(C)C)c1	COc1c[c]ccc1 + CC(C)(C)C[C]=O	406.1

substituent	molecule	product	bond dissociation enthalpy (kJ/mol)
phenyl	CC(=O)NCC(N)Cc1ccccc1	CC(=O)NCC(N)[CH]c1ccccc1 + [H]	380.8
methylthio	CSCC(N)CNC(C)=O	CS[CH]C(N)CNC(C)=O + [H]	387.4
formyl	CC(=O)NCC(N)CC=O	CC(=O)NCC(N)[CH]C=O + [H]	388.4
acetyl	CC(=O)CC(N)CNC(C)=O	CC(=O)[CH]C(N)CNC(C)=O + [H]	392.4
acetamido	CC(=O)NCC(N)CNC(C)=O	CC(=O)N[CH]C(N)CNC(C)=O + [H]	394.8
hydroxy	CC(=O)NCC(N)CO	CC(=O)NCC(N)[CH]O + [H]	400.3
methoxy	COCC(N)CNC(C)=O	CO[CH]C(N)CNC(C)=O + [H]	402.7
cyclopropyl	CC(=O)NCC(N)CC1CC1	CC(=O)NCC(N)[CH]C1CC1 + [H]	406.0
carbamoyl	CC(=O)NCC(N)CC(N)=O	CC(=O)NCC(N)[CH]C(N)=O + [H]	407.3
tert-butyl	CC(=O)NCC(N)CC(C)(C)C	CC(=O)NCC(N)[CH]C(C)(C)C + [H]	407.9
nitro	CC(=O)NCC(N)C[N+](=O)[O-]	CC(=O)NCC(N)[CH][N+](=O)[O-] + [H]	411.0
chloro	CC(=O)NCC(N)CCl	CC(=O)NCC(N)[CH]Cl + [H]	412.2
methyl	CCC(N)CNC(C)=O	C[CH]C(N)CNC(C)=O + [H]	413.2
hydroxymethyl	CC(=O)NCC(N)CCO	CC(=O)NCC(N)[CH]CO + [H]	414.9
aminomethyl	CC(=O)NCC(N)CCN	CC(=O)NCC(N)[CH]CN + [H]	415.2
isopropyl	CC(=O)NCC(N)CC(C)C	CC(=O)NCC(N)[CH]C(C)C + [H]	416.3
acetoxy	CC(=O)NCC(N)COC(C)=O	CC(=O)NCC(N)[CH]OC(C)=O + [H]	416.9
fluoro	CC(=O)NCC(N)CF	CC(=O)NCC(N)[CH]F + [H]	421.1
H	CC(=O)NCC(C)N	[CH2]C(N)CNC(C)=O + [H]	427.1
trifluoromethyl	CC(=O)NCC(N)CC(F)(F)F	CC(=O)NCC(N)[CH]C(F)(F)F + [H]	427.3

substituent	molecule	product	bond dissociation enthalpy (kJ/mol)
dimethylamino	CSCOc1cccc(N(C)C)c1	CS[CH]Oc1cccc(N(C)C)c1 + [H]	388.4
amino	CSCOc1cccc(N)c1	CS[CH]Oc1cccc(N)c1 + [H]	388.7
methoxy	COc1cccc(OCSC)c1	COc1cccc(O[CH]SC)c1 + [H]	389.3
aminomethyl	CSCOc1cccc(CN)c1	CS[CH]Oc1cccc(CN)c1 + [H]	389.4
methyl	CSCOc1cccc(C)c1	CS[CH]Oc1cccc(C)c1 + [H]	389.4
H	CSCOc1ccccc1	CS[CH]Oc1ccccc1 + [H]	389.5
formyl	CSCOc1cccc(C=O)c1	CS[CH]Oc1cccc(C=O)c1 + [H]	389.5
hydroxy	CSCOc1cccc(O)c1	CS[CH]Oc1cccc(O)c1 + [H]	389.6
ethyl	CCc1cccc(OCSC)c1	CCc1cccc(O[CH]SC)c1 + [H]	389.9
tert-butyl	CSCOc1cccc(C(C)(C)C)c1	CS[CH]Oc1cccc(C(C)(C)C)c1 + [H]	390.2
acetamido	CSCOc1cccc(NC(C)=O)c1	CS[CH]Oc1cccc(NC(C)=O)c1 + [H]	390.2
isopropyl	CSCOc1cccc(C(C)C)c1	CS[CH]Oc1cccc(C(C)C)c1 + [H]	390.3
ethynyl	C#Cc1cccc(OCSC)c1	C#Cc1cccc(O[CH]SC)c1 + [H]	390.4
fluoro	CSCOc1cccc(F)c1	CS[CH]Oc1cccc(F)c1 + [H]	390.5
vinyl	C=Cc1cccc(OCSC)c1	C=Cc1cccc(O[CH]SC)c1 + [H]	390.7
chloro	CSCOc1cccc(Cl)c1	CS[CH]Oc1cccc(Cl)c1 + [H]	390.7
hydroxymethyl	CSCOc1cccc(CO)c1	CS[CH]Oc1cccc(CO)c1 + [H]	391.3
acetyl	CSCOc1cccc(C(C)=O)c1	CS[CH]Oc1cccc(C(C)=O)c1 + [H]	392.7
cyclopropyl	CSCOc1cccc(C2CC2)c1	CS[CH]Oc1cccc(C2CC2)c1 + [H]	393.3
methylsulfonyl	CSCOc1cccc(S(C)(=O)=O)c1	CS[CH]Oc1cccc(S(C)(=O)=O)c1 + [H]	394.2